**Isomers (computed, gas phase, 298.15 K)**

C11H18N4O4S2 (±0.013 eV):

| isomer | ΔH relative to the lowest isomer listed (eV) |
| --- | --- |
| CCc1cc(CS[C@@H]2CN[C@@H](OCS(N)(=O)=O)O2)cnn1 | 0.000 |
| CCc1cc(CS[C@@H]2CN[C@H](OCS(N)(=O)=O)O2)cnn1 | 0.009 |

C6H10O4 (±0.02 eV):

| isomer | ΔH relative to the lowest isomer listed (eV) |
| --- | --- |
| CC(=O)O[C@@H](C)CC(=O)O | 0.000 |
| CCCC(=O)OCC(=O)O | 0.289 |

C9H12FNO3S (±0.03 eV):

| isomer | ΔH relative to the lowest isomer listed (eV) |
| --- | --- |
| Cc1cc(CCS(C)(=O)=O)c(O)nc1F | 0.000 |
| CCOc1cnc(C)c(F)c1S(C)(=O)=O | 1.504 |

C6H7NS (±0.008 eV):

| isomer | ΔH relative to the lowest isomer listed (eV) |
| --- | --- |
| CC#C/N=C/C=C\S | 0.000 |
| CC#C/N=C\C=C/S | 0.117 |
| CC#C/N=C/C=C/S | 0.033 |
| CC#C/N=C\C=C\S | 0.059 |